Bond lengths and angles, computed (isolated molecules, atoms numbered as in the SMILES, hydrogens last):

NN[C@@H]1CCC[C@]2(C(=O)OC3CCCCC3)CCC[C@@H]12

bond     length (Å)
N1-N2    1.426
N2-C3    1.466
C3-C4    1.536
C4-C5    1.526
C5-C6    1.542
C6-C7    1.536
C7-C8    1.522
C8=O9    1.209
C8-O10   1.344
O10-C11  1.444
C11-C12  1.518
C12-C13  1.526
C13-C14  1.525
C14-C15  1.525
C15-C16  1.527
C7-C17   1.539
C17-C18  1.538
C18-C19  1.551
C19-C20  1.536
C20-C3   1.525
C20-C7   1.532
C16-C11  1.514
N1-H21   1.018
N1-H22   1.010
N2-H23   1.012
C3-H24   1.098
C4-H25   1.093
C4-H26   1.091
C5-H27   1.090
C5-H28   1.091
C6-H29   1.092
C6-H30   1.088
C11-H31  1.091
C12-H32  1.090
C12-H33  1.094
C13-H34  1.090
C13-H35  1.094
C14-H36  1.091
C14-H37  1.094
C15-H38  1.090
C15-H39  1.094
C16-H40  1.091
C16-H41  1.093
C17-H42  1.092
C17-H43  1.090
C18-H44  1.090
C18-H45  1.088
C19-H46  1.088
C19-H47  1.090
C20-H48  1.097

angle       value (degrees)
N1-N2-C3    114.2
N2-C3-C4    110.2
N2-C3-C20   107.7
C4-C3-C20   109.8
C3-C4-C5    111.2
C4-C5-C6    111.7
C5-C6-C7    111.1
C6-C7-C8    112.5
C6-C7-C17   115.9
C6-C7-C20   109.5
C8-C7-C17   106.1
C8-C7-C20   111.3
C17-C7-C20  100.9
C7-C8-O9    125.4

C#CC/C=C/OCC(=C)CC=C

bond     length (Å)
C1#C2    1.205
C2-C3    1.461
C3-C4    1.507
C4=C5    1.334
C5-O6    1.354
O6-C7    1.422
C7-C8    1.497
C8=C9    1.333
C8-C10   1.507
C10-C11  1.502
C11=C12  1.332
C1-H13   1.061
C3-H14   1.092
C3-H15   1.092
C4-H16   1.080
C5-H17   1.081
C7-H18   1.095
C7-H19   1.093
C9-H20   1.081
C9-H21   1.082
C10-H22  1.091
C10-H23  1.091
C11-H24  1.085
C12-H25  1.080
C12-H26  1.082

angle        value (degrees)
C1-C2-C3     179.7
C2-C3-C4     114.7
C3-C4-C5     123.2
C4-C5-O6     127.4
C5-O6-C7     116.0
O6-C7-C8     108.0
C7-C8-C9     120.9
C7-C8-C10    116.1
C9-C8-C10    123.0
C8-C10-C11   111.5
C10-C11-C12  124.2